Proton affinities of N#CC=CCC#N (computed, isolated molecules, 298.15 K, machine-learned potential, ±0.4 kcal/mol)

ion formed: atom, proton affinity (kcal/mol)
N#CCC=CC#[NH+]: N, 186.2
N#CC=CCC#[NH+]: N, 184.5